## Conformers, computed (isolated molecules, atoms numbered as in the SMILES, hydrogens last, from a machine-learned potential, ±0.1 kcal/mol)

### C[C@H]1CC[C@H]1OCCO[C@]1(C(=O)O)CCCN1C

| conformer | shape | relative energy (kcal/mol) |
| --- | --- | --- |
| 1 | C4-C5-O6-C7 -82°; C5-O6-C7-C8 161°; O6-C7-C8-O9 -67°; C7-C8-O9-C10 152°; C8-O9-C10-C11 -88°; hydrogen bond O13-H···O9 2.07 Å; hydrogen bond O13-H···O6 1.92 Å | 0.00 |
| 2 | C4-C5-O6-C7 -152°; C5-O6-C7-C8 -75°; O6-C7-C8-O9 75°; C7-C8-O9-C10 180°; C8-O9-C10-C11 -176°; hydrogen bond O13-H···O9 1.83 Å | 0.23 |
| 3 | C4-C5-O6-C7 -78°; C5-O6-C7-C8 -90°; O6-C7-C8-O9 172°; C7-C8-O9-C10 104°; C8-O9-C10-C11 -176°; hydrogen bond O13-H···O9 1.85 Å | 2.44 |
| 4 | C4-C5-O6-C7 -155°; C5-O6-C7-C8 -65°; O6-C7-C8-O9 -65°; C7-C8-O9-C10 -174°; C8-O9-C10-C11 61° | 4.06 |
| 5 | C4-C5-O6-C7 -154°; C5-O6-C7-C8 -63°; O6-C7-C8-O9 -64°; C7-C8-O9-C10 -164°; C8-O9-C10-C11 -170° | 4.82 |

### C[C@H]1CC[C@H]1OCCO[C@@]1(C(=O)O)CCCN1C

| conformer | shape | relative energy (kcal/mol) |
| --- | --- | --- |
| 1 | C4-C5-O6-C7 -173°; C5-O6-C7-C8 -171°; O6-C7-C8-O9 70°; C7-C8-O9-C10 -133°; C8-O9-C10-C11 -66°; hydrogen bond O13-H···N17 1.93 Å | 0.00 |
| 2 | C4-C5-O6-C7 -69°; C5-O6-C7-C8 174°; O6-C7-C8-O9 -71°; C7-C8-O9-C10 158°; C8-O9-C10-C11 95°; hydrogen bond O13-H···O9 1.86 Å | 1.59 |
| 3 | C4-C5-O6-C7 -159°; C5-O6-C7-C8 -74°; O6-C7-C8-O9 178°; C7-C8-O9-C10 174°; C8-O9-C10-C11 174° | 3.40 |
| 4 | C4-C5-O6-C7 -159°; C5-O6-C7-C8 -76°; O6-C7-C8-O9 178°; C7-C8-O9-C10 -98°; C8-O9-C10-C11 114°; hydrogen bond O13-H···O9 1.84 Å | 3.52 |
| 5 | C4-C5-O6-C7 -69°; C5-O6-C7-C8 180°; O6-C7-C8-O9 177°; C7-C8-O9-C10 143°; C8-O9-C10-C11 -66° | 4.11 |

### COC(=O)n1nc2nnnc(Cl)c2n1

| conformer | shape | relative energy (kcal/mol) |
| --- | --- | --- |
| 1 | C1-O2-C3-O4 0°; O2-C3-N5-N6 -1° | 0.00 |
| 2 | C1-O2-C3-O4 0°; O2-C3-N5-N6 -180° | 0.18 |

### NC(=O)C[SiH2]c1ccc(Cl)cc1

| conformer | shape | relative energy (kcal/mol) |
| --- | --- | --- |
| 1 | H13-N1-C2-O3 7°; N1-C2-C4-Si5 118°; C2-C4-Si5-C6 -49°; C4-Si5-C6-C7 74° | 0.00 |
| 2 | H13-N1-C2-O3 176°; N1-C2-C4-Si5 121°; C2-C4-Si5-C6 -49°; C4-Si5-C6-C7 -105° | 0.00 |
| 3 | H13-N1-C2-O3 178°; N1-C2-C4-Si5 103°; C2-C4-Si5-C6 84°; C4-Si5-C6-C7 142° | 0.29 |
| 4 | H13-N1-C2-O3 4°; N1-C2-C4-Si5 -165°; C2-C4-Si5-C6 -76°; C4-Si5-C6-C7 69° | 0.49 |
| 5 | H13-N1-C2-O3 9°; N1-C2-C4-Si5 83°; C2-C4-Si5-C6 67°; C4-Si5-C6-C7 -13° | 0.55 |

### CN(CCl)N=O

| conformer | shape | relative energy (kcal/mol) |
| --- | --- | --- |
| 1 | C1-N2-C3-Cl4 -66°; C1-N2-N5-O6 -7° | 0.00 |
| 2 | C1-N2-C3-Cl4 68°; C1-N2-N5-O6 6° | 0.56 |
| 3 | C1-N2-C3-Cl4 -73°; C1-N2-N5-O6 170° | 1.18 |

### CS[C@H]1C[C@H](OC(C)=O)C(=O)O1

| conformer | shape | relative energy (kcal/mol) |
| --- | --- | --- |
| 1 | C1-S2-C3-C4 -176°; C4-C5-O6-C7 82°; C5-O6-C7-C8 178° | 0.00 |
| 2 | C1-S2-C3-C4 -175°; C4-C5-O6-C7 -69°; C5-O6-C7-C8 -176° | 0.10 |
| 3 | C1-S2-C3-C4 174°; C4-C5-O6-C7 -66°; C5-O6-C7-C8 -177° | 0.55 |
| 4 | C1-S2-C3-C4 176°; C4-C5-O6-C7 84°; C5-O6-C7-C8 179° | 1.11 |
| 5 | C1-S2-C3-C4 -61°; C4-C5-O6-C7 -66°; C5-O6-C7-C8 -178° | 1.77 |